**Computed electron affinities of radicals (isolated molecules, 298.15 K, from a machine-learned potential, ±0.02 eV)**

{"radical": "COC(=O)[CH]N(C)C(=O)CCl", "anion": "COC(=O)[CH-]N(C)C(=O)CCl", "electron_affinity_ev": 2.264}
{"radical": "COC(=O)CN(C)C(=O)[CH]Cl", "anion": "COC(=O)CN(C)C(=O)[CH-]Cl", "electron_affinity_ev": 1.910}